**Electron affinities of radicals (calculated, gas phase, 298.15 K, ±0.5 kcal/mol)**

radical	anion	electron affinity (kcal/mol)
[CH2]C(=O)NCCS(C)=O	[CH2-]C(=O)NCCS(C)=O	43.8
CC(=O)NC[CH]S(C)=O	CC(=O)NC[CH-]S(C)=O	49.5
[CH2]S(=O)CCNC(C)=O	[CH2-]S(=O)CCNC(C)=O	52.8
CC(=O)[N]CCS(C)=O	CC(=O)[N-]CCS(C)=O	73.4